Relaxed molecules, calculated positions (Å). Atoms in the order of the SMILES, hydrogens last

# C#CC/C=C(/C=C)C1CC1

22
C#CC/C=C(/C=C)C1CC1
C 2.24 3.13 0.51
C 1.11 2.71 0.44
C -0.25 2.17 0.33
C -0.38 1.18 -0.78
C -0.56 -0.15 -0.66
C -0.76 -0.94 -1.87
C -1.04 -2.25 -1.91
C -0.61 -0.85 0.66
C 0.41 -0.59 1.73
C 0.44 -1.88 0.98
H 3.23 3.50 0.58
H -0.54 1.73 1.28
H -0.94 3.00 0.14
H -0.32 1.59 -1.79
H -0.70 -0.39 -2.80
H -1.20 -2.76 -2.85
H -1.12 -2.84 -1.00
H -1.61 -1.10 1.00
H 1.18 0.13 1.51
H 0.07 -0.60 2.76
H 1.23 -2.01 0.25
H 0.14 -2.78 1.49

Bonds of each atom but hydrogen, with their lengths:
C1: C2 1.21, H11 1.06
C2: C1 1.21, C3 1.47
C3: C2 1.47, C4 1.49, H12 1.09, H13 1.10
C4: C3 1.49, C5 1.35, H14 1.09
C5: C4 1.35, C6 1.46, C8 1.49
C6: C5 1.46, C7 1.34, H15 1.08
C7: C6 1.34, H16 1.08, H17 1.09
C8: C5 1.49, C9 1.50, C10 1.51, H18 1.09
C9: C8 1.50, C10 1.49, H19 1.08, H20 1.08
C10: C8 1.51, C9 1.49, H21 1.08, H22 1.08

Angles: C1–C2–C3 178°, C2–C3–C4 112°, C3–C4–C5 127°, C4–C5–C6 119°, C4–C5–C8 123°, C6–C5–C8 118°, C5–C6–C7 126°, C5–C8–C9 122°, C5–C8–C10 119°, C9–C8–C10 60°, C8–C9–C10 60°, C8–C10–C9 60°

C4=C5 E: C3 and C6 on opposite sides

# C[Si](C)(C)[C@H]1O[C@@H]1CC(=O)O

25
C[Si](C)(C)[C@H]1O[C@@H]1CC(=O)O
C -1.92 -2.09 -1.37
Si -0.68 -0.71 -1.18
C -1.34 0.88 -1.90
C 0.94 -1.19 -1.96
C -0.39 -0.43 0.65
O 0.39 -1.45 1.35
C 0.95 -0.15 1.19
C 1.11 0.63 2.45
C 1.23 2.11 2.18
O 1.21 2.62 1.09
O 1.36 2.82 3.31
H -2.87 -1.84 -0.88
H -2.13 -2.29 -2.42
H -1.55 -3.01 -0.92
H -1.48 0.80 -2.98
H -0.64 1.70 -1.71
H -2.30 1.15 -1.46
H 1.64 -0.35 -2.00
H 0.79 -1.54 -2.98
H 1.41 -2.00 -1.40
H -1.21 -0.05 1.26
H 1.78 -0.11 0.50
H 0.26 0.46 3.12
H 2.01 0.32 3.00
H 1.43 3.74 3.05

Bonds of each atom but hydrogen, with their lengths:
C1: Si2 1.86, H12 1.10, H13 1.09, H14 1.09
Si2: C1 1.86, C3 1.87, C4 1.86, C5 1.87
C3: Si2 1.87, H15 1.09, H16 1.09, H17 1.09
C4: Si2 1.86, H18 1.09, H19 1.09, H20 1.09
C5: Si2 1.87, O6 1.46, C7 1.47, H21 1.09
O6: C5 1.46, C7 1.42
C7: C5 1.47, O6 1.42, C8 1.49, H22 1.08
C8: C7 1.49, C9 1.51, H23 1.10, H24 1.10
C9: C8 1.51, O10 1.20, O11 1.34
O10: C9 1.20
O11: C9 1.34, H25 0.96

Angles: C1–Si2–C3 111°, C1–Si2–C4 110°, C1–Si2–C5 108°, C3–Si2–C4 111°, C3–Si2–C5 108°, C4–Si2–C5 108°, Si2–C5–O6 116°, Si2–C5–C7 122°, O6–C5–C7 58°, C5–O6–C7 61°, C5–C7–O6 61°, C5–C7–C8 120°, O6–C7–C8 115°, C7–C8–C9 112°, C8–C9–O10 125°, C8–C9–O11 112°, O10–C9–O11 123°